## Enthalpies of isomers of C8H12ClNO (calculated, isolated molecules, 298.15 K, ±0.009 eV)

| isomer | ΔH relative to the lowest isomer listed (eV) |
| --- | --- |
| CC(=O)N/C(=C/CCl)C1CC1 | 0.013 |
| CC(=O)N/C(=C\CCl)C1CC1 | 0.000 |